Calculated reaction enthalpies from bond strengths (isolated molecules, 298.15 K, bond dissociation enthalpies in kcal/mol, ±0.5 kcal/mol)

N#Cn1cccc1 + chloromethane, CCl → methane, C + N#Cn1ccc(Cl)c1; broken H-C in N#Cn1cccc1 120.0, C-Cl in chloromethane, CCl 83.6; formed H-C in methane, C 104.7, C-Cl in N#Cn1ccc(Cl)c1 100.5; ΔH 203.6 - 205.2 = -1.6 kcal/mol

CC(C)(C)CCCF + chlorine, ClCl → CC(C)(C)CCC(F)Cl + hydrogen chloride, Cl; broken C-H in CC(C)(C)CCCF 99.6, Cl-Cl in chlorine, ClCl 57.8; formed C-Cl in CC(C)(C)CCC(F)Cl 86.3, H-Cl in hydrogen chloride, Cl 103.0; ΔH 157.4 - 189.3 = -31.9 kcal/mol